## Isomers, calculated (gas phase, 298.15 K)

### C14H12ClNO (±1.1 kJ/mol)

| isomer | relative enthalpy (kJ/mol) |
| --- | --- |
| O/C(=C\c1ccncc1)Cc1ccc(Cl)cc1 | 0 |
| O/C(=C/c1ccncc1)Cc1ccc(Cl)cc1 | 8 |

### C8H8O2 (±0.8 kJ/mol)

| isomer | relative enthalpy (kJ/mol) |
| --- | --- |
| C#CC(=O)/C(=C/C=C)OC | 0 |
| C#CC(=O)/C(=C\C=C)OC | 6 |

### C9H11F3O (±1 kJ/mol)

| isomer | relative enthalpy (kJ/mol) |
| --- | --- |
| FC(F)(F)O/C(=C\C1CC1)C1CC1 | 0 |
| FC(F)(F)O/C(=C/C1CC1)C1CC1 | 5 |

### C16H22N2O (±1.2 kJ/mol)

| isomer | relative enthalpy (kJ/mol) |
| --- | --- |
| C(#C[C@H]1CCCc2cnoc2C1)[C@@H]1CCCNCC1 | 0 |
| C(#C[C@H]1CCCc2cnoc2C1)[C@H]1CCCNCC1 | 9 |

### C7H11ClS (±0.8 kJ/mol)

| isomer | relative enthalpy (kJ/mol) |
| --- | --- |
| S[C@H]1CCC=C[C@@H]1CCl | 0 |
| S[C@H]1CCC=C[C@H]1CCl | 2 |

### C10H9FO3 (±1 kJ/mol)

| isomer | relative enthalpy (kJ/mol) |
| --- | --- |
| O=C(/C=C/c1ccc(F)cc1)OCO | 0 |
| O=C(/C=C\c1ccc(F)cc1)OCO | 21 |

### C16H23N3O2 (±1.3 kJ/mol)

| isomer | relative enthalpy (kJ/mol) |
| --- | --- |
| CN[C@H]1C[C@](C)(OC(=O)C2CCCC2)Cc2cncnc21 | 0 |
| CN[C@H]1C[C@@](C)(OC(=O)C2CCCC2)Cc2cncnc21 | 6 |

### C11H21BO4 (±3 kJ/mol)

| isomer | relative enthalpy (kJ/mol) |
| --- | --- |
| CC(=O)[C@]1(O)CC[C@@H](C)CCC[C@@H]1B(O)O | 0 |
| CCO[C@]12CC[C@@H](B(O)O)C[C@@H]1CCCO2 | 3 |